Calculated effects of one substituent (gas phase, 298.15 K, from a machine-learned potential, ±0.6 kcal/mol)

Bond dissociation enthalpy

substituent: molecule, product, bond dissociation enthalpy (kcal/mol)
amino: Nc1cccc(C(=O)OCCc2ccccc2)c1, Nc1cccc(C([O])=O)c1 + [CH2]Cc1ccccc1, 90.2
methyl: Cc1cccc(C(=O)OCCc2ccccc2)c1, Cc1cccc(C([O])=O)c1 + [CH2]Cc1ccccc1, 90.4
H: O=C(OCCc1ccccc1)c1ccccc1, [O]C(=O)c1ccccc1 + [CH2]Cc1ccccc1, 90.6
hydroxy: O=C(OCCc1ccccc1)c1cccc(O)c1, [O]C(=O)c1cccc(O)c1 + [CH2]Cc1ccccc1, 90.8
mercapto: O=C(OCCc1ccccc1)c1cccc(S)c1, [O]C(=O)c1cccc(S)c1 + [CH2]Cc1ccccc1, 91.2
fluoro: O=C(OCCc1ccccc1)c1cccc(F)c1, [O]C(=O)c1cccc(F)c1 + [CH2]Cc1ccccc1, 91.3
chloro: O=C(OCCc1ccccc1)c1cccc(Cl)c1, [O]C(=O)c1cccc(Cl)c1 + [CH2]Cc1ccccc1, 91.4
bromo: O=C(OCCc1ccccc1)c1cccc(Br)c1, [O]C(=O)c1cccc(Br)c1 + [CH2]Cc1ccccc1, 91.5

dimethylamino: CSc1c[nH]c2cc(N(C)C)ccc12, CSc1[c][nH]c2cc(N(C)C)ccc12 + [H], 115.1
tert-butyl: CSc1c[nH]c2cc(C(C)(C)C)ccc12, CSc1[c][nH]c2cc(C(C)(C)C)ccc12 + [H], 116.9
ethynyl: C#Cc1ccc2c(SC)c[nH]c2c1, C#Cc1ccc2c(SC)[c][nH]c2c1 + [H], 117.1
fluoro: CSc1c[nH]c2cc(F)ccc12, CSc1[c][nH]c2cc(F)ccc12 + [H], 117.1
chloro: CSc1c[nH]c2cc(Cl)ccc12, CSc1[c][nH]c2cc(Cl)ccc12 + [H], 117.3
acetamido: CSc1c[nH]c2cc(NC(C)=O)ccc12, CSc1[c][nH]c2cc(NC(C)=O)ccc12 + [H], 118.1
trifluoromethyl: CSc1c[nH]c2cc(C(F)(F)F)ccc12, CSc1[c][nH]c2cc(C(F)(F)F)ccc12 + [H], 118.2
hydroxymethyl: CSc1c[nH]c2cc(CO)ccc12, CSc1[c][nH]c2cc(CO)ccc12 + [H], 119.7
acetyl: CSc1c[nH]c2cc(C(C)=O)ccc12, CSc1[c][nH]c2cc(C(C)=O)ccc12 + [H], 120.0
carbamoyl: CSc1c[nH]c2cc(C(N)=O)ccc12, CSc1[c][nH]c2cc(C(N)=O)ccc12 + [H], 120.0
carboxy: CSc1c[nH]c2cc(C(=O)O)ccc12, CSc1[c][nH]c2cc(C(=O)O)ccc12 + [H], 120.0
amino: CSc1c[nH]c2cc(N)ccc12, CSc1[c][nH]c2cc(N)ccc12 + [H], 120.1

Proton affinity

substituent: molecule, product, proton affinity (kcal/mol)
cyano: N#CCOC(=O)OCBr, N#CCOC(=[OH+])OCBr, 183.2
trifluoromethyl: O=C(OCBr)OCC(F)(F)F, [OH+]=C(OCBr)OCC(F)(F)F, 185.4
H: COC(=O)OCBr, COC(=[OH+])OCBr, 192.2
methylthio: CSCOC(=O)OCBr, CSCOC(=[OH+])OCBr, 196.4
phenoxy: O=C(OCBr)OCOc1ccccc1, [OH+]=C(OCBr)OCOc1ccccc1, 196.8
2-furyl: O=C(OCBr)OCc1ccco1, [OH+]=C(OCBr)OCc1ccco1, 198.3
acetyl: CC(=O)COC(=O)OCBr, CC(=O)COC(=[OH+])OCBr, 199.1